**Calculated proton affinities (gas phase, 298.15 K, from a machine-learned potential, ±0.5 kcal/mol)**

**C#CCC(C=O)CF**

ion formed	atom	proton affinity (kcal/mol)
C#CCC(C=[OH+])CF	O	188.5

**COCOC(=O)CC(C)(C)C**

ion formed	atom	proton affinity (kcal/mol)
COCOC(=[OH+])CC(C)(C)C	O	205.5
COC[OH+]C(=O)CC(C)(C)C	O	186.1